Computed positions (Å) and forces (eV/Å, ±0.009), one bond to hydrogen stretched or pressed. Atoms in the order of the SMILES, hydrogens last

molecule,bond,relaxed length (Å),length (Å),"force on H, away from its neighbour (eV/Å)",energy above the relaxed shape (eV)
CC(=O)N[C@H]1CC[C@H](O)C1,C8–H20,1.092,1.310,-3.750,0.506
CC(C)(C)CC[C@H](O)Cl,C4–H16,1.091,0.960,6.326,0.363

CC(=O)N[C@H]1CC[C@H](O)C1:

Positions:
C1 1.010 -1.035 3.192
C2 0.392 -0.735 1.847
O3 -0.760 -1.045 1.582
N4 1.189 -0.085 0.965
C5 0.742 0.335 -0.356
C6 0.217 -0.821 -1.246
C7 -1.225 -0.443 -1.595
C8 -1.227 1.079 -1.538
O9 -0.527 1.644 -2.649
C10 -0.395 1.374 -0.307
H11 0.578 -0.360 3.928
H12 2.092 -0.919 3.200
H13 0.749 -2.050 3.476
H14 2.125 0.137 1.247
H15 1.615 0.779 -0.828
H16 0.274 -1.774 -0.726
H17 0.826 -0.885 -2.146
H18 -1.903 -0.824 -0.831
H19 -1.547 -0.822 -2.566
H20 -2.433 1.586 -1.463
H21 -0.960 1.351 -3.453
H22 -0.026 2.398 -0.303
H23 -1.000 1.202 0.581

Forces:
C1 0.015 0.036 -0.021
C2 -0.024 -0.032 0.039
O3 0.015 0.009 -0.004
N4 0.018 0.022 -0.019
C5 0.008 0.009 -0.041
C6 0.033 0.021 -0.011
C7 -0.207 0.032 -0.063
C8 -2.856 1.361 -0.033
O9 -0.220 -0.067 0.271
C10 -0.138 0.109 0.040
H11 -0.006 0.002 0.003
H12 -0.006 -0.002 0.002
H13 -0.007 -0.033 0.000
H14 -0.012 0.001 0.001
H15 -0.012 -0.002 0.000
H16 -0.018 0.012 0.000
H17 -0.010 -0.004 0.015
H18 -0.002 0.002 0.005
H19 0.001 0.007 0.013
H20 3.443 -1.476 -0.177
H21 -0.019 -0.016 -0.005
H22 -0.003 0.003 0.003
H23 0.002 0.006 -0.015

CC(C)(C)CC[C@H](O)Cl:

Positions:
C1 0.836 -0.771 -1.706
C2 -0.459 -0.440 -0.967
C3 -1.471 0.115 -1.965
C4 -1.029 -1.712 -0.340
C5 -0.223 0.634 0.105
C6 0.748 0.251 1.212
C7 0.982 1.361 2.205
O8 1.964 0.956 3.095
Cl9 -0.550 1.745 3.104
H10 1.273 0.127 -2.146
H11 0.641 -1.479 -2.512
H12 1.577 -1.221 -1.045
H13 -1.098 1.026 -2.436
H14 -2.414 0.353 -1.470
H15 -1.677 -0.612 -2.752
H16 -1.260 -2.344 -1.025
H17 -0.313 -2.193 0.325
H18 -1.931 -1.491 0.234
H19 -1.186 0.890 0.553
H20 0.143 1.540 -0.391
H21 0.401 -0.619 1.768
H22 1.730 0.009 0.800
H23 1.233 2.302 1.716
H24 2.111 1.659 3.733

Forces:
C1 -0.021 0.020 -0.005
C2 0.052 0.082 0.129
C3 -0.025 -0.004 -0.005
C4 1.405 3.927 4.312
C5 0.008 0.003 -0.020
C6 -0.006 -0.008 -0.004
C7 -0.002 -0.009 -0.002
O8 -0.006 0.004 -0.006
Cl9 0.001 0.003 0.008
H10 -0.003 -0.011 0.000
H11 0.006 -0.004 -0.009
H12 0.008 -0.009 0.006
H13 0.005 -0.012 0.000
H14 0.005 -0.003 -0.005
H15 -0.001 0.007 -0.003
H16 -1.512 -4.145 -4.534
H17 0.025 0.076 0.077
H18 0.046 0.064 0.067
H19 0.003 0.000 -0.008
H20 0.000 0.005 0.002
H21 0.002 -0.001 -0.005
H22 -0.001 0.004 0.005
H23 0.005 0.011 -0.004
H24 0.004 0.000 0.002